**Bonds broken and formed, computed (isolated molecules, 298.15 K, bond dissociation enthalpies in kcal/mol, machine-learned potential, ±0.5 kcal/mol)**

COc1nc(O)cs1 + hydrogen ([H][H]) → Oc1csc(O)n1 + methane (C)
Broken: O-C in COc1nc(O)cs1 51.1, H-H in hydrogen ([H][H]) 104.1
Formed: O-H in Oc1csc(O)n1 72.9, C-H in methane (C) 104.7
ΔH = 155.2 - 177.6 = -22.4 kcal/mol